Calculated isomers of C9H18N2 (isolated molecules, 298.15 K, ±0.009 eV)

| isomer | ΔH relative to the lowest isomer listed (eV) |
| --- | --- |
| CC(C)(C)[C@H]1CN[C@@H]2N[C@@H]2C1 | 0.000 |
| CC(C)(C)[C@H]1CN[C@H]2N[C@H]2C1 | 0.009 |
| CC(C)(C)[C@H]1CN[C@H]2N[C@@H]2C1 | 1.726 |